## Geometry (computed, isolated molecules, Å, at the energy minimum)

23
C10H9NO2S
C 0.518 0.359 -1.572
H -2.551 -1.834 -0.727
C 1.214 0.236 3.330
H 2.216 2.297 1.525
H 1.390 0.949 -1.815
N -2.201 -1.478 -3.332
H -0.043 0.034 -3.631
H 1.327 -1.239 1.884
C 0.215 0.098 -0.232
O -3.168 -2.152 -3.011
C 1.570 1.894 0.758
H 1.374 2.516 -0.104
S 1.009 1.893 3.865
C 1.037 0.666 0.863
H 0.739 1.578 5.136
C -1.364 -0.933 -2.257
H -1.130 -0.915 1.100
H 1.357 -0.488 4.119
C -0.888 -0.708 0.067
O -1.880 -1.224 -4.484
C -0.269 -0.152 -2.593
C -1.689 -1.223 -0.942
C 1.216 -0.175 2.053
SMILES: C=C(/C=C\S)c1ccc([N+](=O)[O-])cc1

15
C5H5F3O2
C -1.189 0.842 -0.105
F -1.874 -0.478 1.682
F -1.584 -1.497 -0.198
H 0.785 1.719 -0.354
O -0.811 0.876 -1.467
C -1.978 -0.353 0.353
H -1.597 1.763 0.296
H 2.565 -1.440 0.796
H 0.645 -1.330 -0.832
F -3.271 -0.192 0.066
H 2.372 0.354 1.148
C 1.085 -0.413 -0.468
C 2.204 -0.474 0.470
O 2.423 -0.174 -0.908
C 0.225 0.798 -0.479
SMILES: FC(F)(F)[C@@H]1O[C@@H]1[C@@H]1CO1

15
C5H5F3O2
F -1.213 2.869 -0.344
O -0.215 -1.738 -1.264
C 0.578 0.148 0.112
F -2.131 2.132 1.462
C -0.785 0.659 0.237
H 1.402 0.798 0.379
H 1.438 -3.053 -1.017
H 1.537 -0.624 -1.687
H -1.568 0.252 -0.390
C 0.831 -2.333 -0.486
C 0.883 -0.925 -0.876
C -1.033 2.063 0.708
H 0.549 -2.573 0.529
F -0.019 2.545 1.425
O -0.255 -0.222 1.211
SMILES: FC(F)(F)[C@@H]1O[C@H]1[C@H]1CO1

40
C14H20BrN3O2
H 1.985 1.745 2.832
H -2.596 1.282 -2.659
H -1.754 -2.867 0.147
H 0.943 1.612 -0.759
C 1.829 -2.042 -0.944
C 1.235 -0.936 -1.398
H 0.484 0.053 1.821
H 0.439 3.714 2.742
C -2.064 0.969 -1.761
C -0.037 -0.277 -0.915
H -1.585 1.180 0.842
C 1.432 -2.908 0.166
C 1.089 0.694 1.178
C -0.589 3.079 0.956
O 1.413 -2.426 1.411
C -1.487 -2.182 -0.654
Br 3.405 -2.659 -1.818
H 1.023 -4.954 -0.564
C 0.185 2.783 2.234
H 1.716 -0.432 -2.228
N -1.611 2.153 -1.046
C -0.850 0.145 -2.149
N 1.020 -3.504 2.252
H -2.397 2.757 -0.844
C -0.941 1.805 0.202
C 0.318 0.991 -0.105
H 2.106 2.588 1.296
H -2.750 0.358 -1.158
H -1.141 -0.731 -2.730
C 1.440 1.981 1.917
C 1.098 -4.223 0.218
H -2.398 -1.834 -1.144
N 0.845 -4.520 1.533
H -0.206 0.757 -2.783
O -0.779 -1.118 -0.044
H 1.997 0.136 0.947
H -1.508 3.628 1.181
H -0.445 2.208 2.918
H -0.875 -2.715 -1.385
H 0.010 3.711 0.295
SMILES: CO[C@@]1(/C=C(/Br)c2cnno2)CCN[C@@H]2CCCC[C@H]21

40
C14H20BrN3O2
C 0.280 -3.461 1.410
C -1.772 0.280 1.434
H -0.756 -1.656 -1.330
H 2.478 -0.324 -1.419
H -2.366 -0.579 1.112
N 1.393 -3.947 3.240
C -0.820 3.374 -1.548
H 1.264 3.878 -1.271
C 0.074 0.663 -0.775
C 2.497 -1.062 -0.615
H -1.985 0.139 -1.173
C -0.288 -1.755 -0.358
H 0.272 0.689 2.004
N -1.992 1.352 0.472
H -0.220 -0.976 2.258
C 0.914 1.905 -0.472
H -2.737 2.394 -1.816
C -0.297 -2.991 0.157
H 0.676 2.285 0.525
H 0.970 2.649 -2.488
H 0.354 0.308 -1.775
H -1.438 1.772 -2.830
C 0.316 -0.486 0.227
H -1.000 4.129 -2.314
C -1.429 1.018 -0.831
H 2.060 -2.305 2.016
C 1.355 -3.098 2.162
C 0.657 3.002 -1.500
Br -1.128 -4.364 -0.861
H 1.971 1.643 -0.447
N 0.446 -4.770 3.186
H -2.162 0.592 2.402
O -0.308 -4.503 2.014
C -0.308 -0.131 1.577
H 2.173 -2.027 -1.013
C -1.676 2.143 -1.830
H 3.515 -1.153 -0.248
H -1.578 2.209 0.820
O 1.711 -0.663 0.493
H -1.114 3.827 -0.597
SMILES: CO[C@@]1(/C=C(/Br)c2cnno2)CCN[C@H]2CCCC[C@H]21